Calculated positions (Å), relaxed molecules. Atoms in the order of the SMILES, hydrogens last

CC(C)(C)C(=S)Cc1ccc(C(F)(F)F)cc1

atom,x (Å),y (Å),z (Å)
C1,-0.406,1.770,0.904
C2,-0.268,0.976,2.209
C3,0.865,1.579,3.032
C4,-1.574,1.093,3.012
C5,-0.051,-0.505,1.923
S6,1.022,-1.422,2.732
C7,-0.921,-1.141,0.858
C8,-0.318,-1.067,-0.533
C9,0.992,-1.477,-0.777
C10,1.522,-1.428,-2.060
C11,0.740,-0.968,-3.114
C12,1.295,-0.962,-4.506
F13,1.090,-2.134,-5.125
F14,0.728,-0.020,-5.267
F15,2.614,-0.745,-4.519
C16,-0.570,-0.565,-2.889
C17,-1.090,-0.616,-1.602
H18,-1.263,1.451,0.314
H19,-0.542,2.824,1.146
H20,0.487,1.674,0.286
H21,0.969,1.082,3.993
H22,0.655,2.635,3.205
H23,1.817,1.495,2.508
H24,-2.428,0.693,2.465
H25,-1.772,2.144,3.221
H26,-1.490,0.563,3.960
H27,-1.899,-0.661,0.833
H28,-1.064,-2.188,1.123
H29,1.602,-1.835,0.041
H30,2.539,-1.741,-2.240
H31,-1.175,-0.208,-3.708
H32,-2.109,-0.295,-1.427

Double bond: C5=S6
Aromatic bonds: C8:C9, C8:C17, C9:C10, C10:C11, C11:C16, C16:C17

Angles: C1–C2–C3 109°, C1–C2–C4 109°, C1–C2–C5 111°, C3–C2–C4 109°, C3–C2–C5 112°, C4–C2–C5 107°, C2–C5–S6 123°, C2–C5–C7 117°, S6–C5–C7 119°, C5–C7–C8 113°, C7–C8–C9 121°, C7–C8–C17 120°, C9–C8–C17 119°, C8–C9–C10 121°, C9–C10–C11 120°, C10–C11–C12 120°, C10–C11–C16 120°, C12–C11–C16 120°, C11–C12–F13 112°, C11–C12–F14 112°, C11–C12–F15 112°, F13–C12–F14 107°, F13–C12–F15 107°, F14–C12–F15 107°, C11–C16–C17 120°, C8–C17–C16 121°

COc1ccc([C@@H]2C=CCC[C@@H]2C#N)cc1

atom,x (Å),y (Å),z (Å)
C1,3.127,3.950,-1.044
O2,1.799,3.770,-1.498
C3,1.122,2.699,-1.006
C4,1.639,1.797,-0.081
C5,0.850,0.736,0.360
C6,-0.447,0.555,-0.106
C7,-1.293,-0.616,0.332
C8,-1.108,-0.966,1.787
C9,-1.121,-2.213,2.260
C10,-1.337,-3.426,1.403
C11,-1.853,-3.052,0.019
C12,-1.068,-1.864,-0.552
C13,0.356,-2.211,-0.639
N14,1.468,-2.526,-0.687
C15,-0.947,1.472,-1.036
C16,-0.179,2.532,-1.484
H17,3.752,3.096,-1.309
H18,3.158,4.101,0.036
H19,3.495,4.839,-1.544
H20,2.641,1.902,0.302
H21,1.265,0.035,1.071
H22,-2.339,-0.334,0.175
H23,-0.961,-0.135,2.465
H24,-0.962,-2.374,3.319
H25,-2.044,-4.098,1.890
H26,-0.398,-3.980,1.316
H27,-1.792,-3.904,-0.658
H28,-2.900,-2.749,0.082
H29,-1.404,-1.637,-1.564
H30,-1.957,1.356,-1.409
H31,-0.566,3.244,-2.197

Double bond: C8=C9
Triple bond: C13#N14
Aromatic bonds: C3:C4, C3:C16, C4:C5, C5:C6, C6:C15, C15:C16

Angles: C1–O2–C3 117°, O2–C3–C4 124°, O2–C3–C16 116°, C4–C3–C16 120°, C3–C4–C5 120°, C4–C5–C6 121°, C5–C6–C7 122°, C5–C6–C15 118°, C7–C6–C15 120°, C6–C7–C8 113°, C6–C7–C12 112°, C8–C7–C12 110°, C7–C8–C9 124°, C8–C9–C10 124°, C9–C10–C11 112°, C10–C11–C12 111°, C7–C12–C11 110°, C7–C12–C13 111°, C11–C12–C13 110°, C12–C13–N14 178°, C6–C15–C16 121°, C3–C16–C15 120°